## Calculated bonds broken and formed (isolated molecules, 298.15 K, bond dissociation enthalpies in kJ/mol, from a machine-learned potential, ±3 kJ/mol)

Fc1ccccc1Cc1ccccc1 + chlorine (ClCl) -> hydrogen chloride (Cl) + Fc1ccccc1Cc1ccccc1Cl
Broken: H-C in Fc1ccccc1Cc1ccccc1 470.4, Cl-Cl in chlorine (ClCl) 242.0
Formed: H-Cl in hydrogen chloride (Cl) 431.1, C-Cl in Fc1ccccc1Cc1ccccc1Cl 406.7
ΔH = 712.4 - 837.8 = -125.4 kJ/mol

CCC(=N)CCl + chlorine (ClCl) -> hydrogen chloride (Cl) + N=C(CCl)CCCl
Broken: H-C in CCC(=N)CCl 423.8, Cl-Cl in chlorine (ClCl) 242.0
Formed: H-Cl in hydrogen chloride (Cl) 431.1, C-Cl in N=C(CCl)CCCl 357.3
ΔH = 665.8 - 788.4 = -122.6 kJ/mol

O=C(NCl)NC(F)(F)F + ammonia (N) -> NNC(=O)NCl + fluoroform (FC(F)F)
Broken: N-C in O=C(NCl)NC(F)(F)F 427.1, N-H in ammonia (N) 448.6
Formed: N-N in NNC(=O)NCl 313.3, C-H in fluoroform (FC(F)F) 446.1
ΔH = 875.7 - 759.4 = 116.3 kJ/mol

N#Cc1ccc(C=CC2CC2C#N)cc1 + ammonia (N) -> N#CC1CC1C=Cc1ccc(N)cc1 + hydrogen cyanide (C#N)
Broken: C-C in N#Cc1ccc(C=CC2CC2C#N)cc1 560.5, N-H in ammonia (N) 448.6
Formed: C-N in N#CC1CC1C=Cc1ccc(N)cc1 438.5, C-H in hydrogen cyanide (C#N) 528.3
ΔH = 1009.1 - 966.8 = 42.3 kJ/mol

NCC(NC(=O)c1ccccc1)C(N)=O + hydrogen sulfide (S) -> NCC(S)NC(=O)c1ccccc1 + formamide (NC=O)
Broken: C-C in NCC(NC(=O)c1ccccc1)C(N)=O 355.6, S-H in hydrogen sulfide (S) 380.5
Formed: C-S in NCC(S)NC(=O)c1ccccc1 289.5, C-H in formamide (NC=O) 392.6
ΔH = 736.1 - 682.1 = 54.0 kJ/mol

CC(C)(C)CC#CCC(N)=O + chlorine (ClCl) -> CC(C)(C)CC#CCl + NC(=O)CCl
Broken: C-C in CC(C)(C)CC#CCC(N)=O 510.6, Cl-Cl in chlorine (ClCl) 242.0
Formed: C-Cl in CC(C)(C)CC#CCl 458.9, C-Cl in NC(=O)CCl 335.7
ΔH = 752.6 - 794.6 = -42.0 kJ/mol

C=CC(NC=Cc1ccc(C#N)cc1)C(=O)OC + methane (C) -> COC(=O)C(C)NC=Cc1ccc(C#N)cc1 + ethylene (C=C)
Broken: C-C in C=CC(NC=Cc1ccc(C#N)cc1)C(=O)OC 337.6, C-H in methane (C) 438.0
Formed: C-C in COC(=O)C(C)NC=Cc1ccc(C#N)cc1 294.3, C-H in ethylene (C=C) 462.1
ΔH = 775.6 - 756.4 = 19.2 kJ/mol